Relaxed molecules, calculated positions (Å). Atoms in the order of the SMILES, hydrogens last

**FC(F)(F)C1=CC1**

10
FC(F)(F)C1=CC1
F 0.394 2.317 0.279
C 0.721 1.077 0.644
F 0.538 0.983 1.965
F 2.028 0.917 0.413
C -0.077 0.070 -0.078
C -0.990 -0.198 -0.949
C -0.352 -1.389 -0.271
H -1.713 0.137 -1.666
H 0.361 -1.989 -0.825
H -0.910 -1.924 0.488

Bonds of each atom but hydrogen, with their lengths:
F1: C2 1.333
C2: F1 1.333, F3 1.337, F4 1.337, C5 1.474
F3: C2 1.337
F4: C2 1.337
C5: C2 1.474, C6 1.290, C7 1.497
C6: C5 1.290, C7 1.512, H8 1.072
C7: C5 1.497, C6 1.512, H9 1.084, H10 1.083

Angles: F1–C2–F3 108°, F1–C2–F4 108°, F1–C2–C5 112°, F3–C2–F4 107°, F3–C2–C5 111°, F4–C2–C5 111°, C2–C5–C6 149°, C2–C5–C7 146°, C6–C5–C7 65°, C5–C6–C7 64°, C5–C7–C6 51°

**COc1ccc([C@H](C)CN)cc1**

27
COc1ccc([C@H](C)CN)cc1
C -4.417 0.240 0.708
O -3.410 1.146 0.306
C -2.131 0.679 0.297
C -1.152 1.598 -0.084
C 0.178 1.221 -0.122
C 0.576 -0.079 0.216
C 2.028 -0.492 0.158
C 2.906 0.381 1.049
C 2.541 -0.474 -1.280
N 1.787 -1.415 -2.102
C -0.414 -0.980 0.585
C -1.762 -0.619 0.632
H -4.246 -0.114 1.726
H -5.350 0.793 0.668
H -4.473 -0.615 0.032
H -1.459 2.602 -0.344
H 0.919 1.951 -0.420
H 2.089 -1.528 0.503
H 2.555 0.357 2.080
H 3.940 0.035 1.029
H 2.894 1.418 0.717
H 2.508 0.559 -1.650
H 3.587 -0.784 -1.284
H 2.123 -1.398 -3.056
H 0.813 -1.136 -2.131
H -0.134 -1.994 0.841
H -2.497 -1.352 0.926

Bonds of each atom but hydrogen, with their lengths:
C1: O2 1.413, H13 1.091, H14 1.085, H15 1.091
O2: C1 1.413, C3 1.362
C3: O2 1.362, C4 1.396, C12 1.390
C4: C3 1.396, C5 1.383, H16 1.082
C5: C4 1.383, C6 1.401, H17 1.082
C6: C5 1.401, C7 1.511, C11 1.389
C7: C6 1.511, C8 1.525, C9 1.527, H18 1.094
C8: C7 1.525, H19 1.089, H20 1.091, H21 1.089
C9: C7 1.527, N10 1.459, H22 1.098, H23 1.091
N10: C9 1.459, H24 1.012, H25 1.014
C11: C6 1.389, C12 1.396, H26 1.083
C12: C3 1.390, C11 1.396, H27 1.079

Angles: C1–O2–C3 117°, O2–C3–C4 116°, O2–C3–C12 125°, C4–C3–C12 120°, C3–C4–C5 120°, C4–C5–C6 121°, C5–C6–C7 121°, C5–C6–C11 118°, C7–C6–C11 121°, C6–C7–C8 112°, C6–C7–C9 111°, C8–C7–C9 110°, C7–C9–N10 110°, C6–C11–C12 122°, C3–C12–C11 119°